**Calculated enthalpies of homolysis (gas phase, 298.15 K, machine-learned potential, ±0.5 kcal/mol)**

CCCC(CCC=O)C(C)=O:

| bond | radicals formed | enthalpy of homolysis (kcal/mol) |
| --- | --- | --- |
| C-C | [CH3] (methyl radical) + [CH2]CC(CCC=O)C(C)=O | 88.0 |
| C-C | [CH2]C (ethyl radical) + [CH2]C(CCC=O)C(C)=O | 86.9 |
| C-C | [CH2]CC + CC(=O)[CH]CCC=O | 78.5 |
| C-C | CCC[CH]C(C)=O + [CH2]CC=O | 79.2 |
| C-C | [CH2]C(CCC)C(C)=O + [CH2]C=O | 81.7 |
| C-C | [CH2]CC(CCC)C(C)=O + [CH]=O (formyl radical) | 83.0 |
| C-C | CCC[CH]CCC=O + C[C]=O (acetyl radical) | 81.7 |
| C-C | CCCC([C]=O)CCC=O + [CH3] (methyl radical) | 83.2 |
| C-H | [CH2]CCC(CCC=O)C(C)=O + [H] (hydrogen atom) | 100.8 |
| C-H | C[CH]CC(CCC=O)C(C)=O + [H] (hydrogen atom) | 97.9 |
| C-H | CC[CH]C(CCC=O)C(C)=O + [H] (hydrogen atom) | 97.0 |
| C-H | CCC[C](CCC=O)C(C)=O + [H] (hydrogen atom) | 88.8 |
| C-H | CCCC([CH]CC=O)C(C)=O + [H] (hydrogen atom) | 97.4 |
| C-H | CCCC(C[CH]C=O)C(C)=O + [H] (hydrogen atom) | 89.8 |
| C-H | CCCC(CC[C]=O)C(C)=O + [H] (hydrogen atom) | 89.4 |
| C-H | [CH2]C(=O)C(CCC)CCC=O + [H] (hydrogen atom) | 95.8 |

CCCC(CCO)C(=O)OC:

| bond | radicals formed | enthalpy of homolysis (kcal/mol) |
| --- | --- | --- |
| C-C | [CH3] (methyl radical) + [CH2]CC(CCO)C(=O)OC | 88.7 |
| C-C | [CH2]C (ethyl radical) + [CH2]C(CCO)C(=O)OC | 88.4 |
| C-C | [CH2]CC + COC(=O)[CH]CCO | 81.5 |
| C-C | CCC[CH]C(=O)OC + [CH2]CO | 83.1 |
| C-C | [CH2]C(CCC)C(=O)OC + [CH2]O | 87.2 |
| C-O | [CH2]CC(CCC)C(=O)OC + [OH] (hydroxyl radical) | 94.7 |
| C-C | CCC[CH]CCO + CO[C]=O | 92.8 |
| C-O | CCCC([C]=O)CCO + C[O] (methoxy radical) | 100.7 |
| C-O | CCCC(CCO)C([O])=O + [CH3] (methyl radical) | 86.9 |
| C-H | [CH2]CCC(CCO)C(=O)OC + [H] (hydrogen atom) | 100.6 |
| C-H | C[CH]CC(CCO)C(=O)OC + [H] (hydrogen atom) | 98.2 |
| C-H | CC[CH]C(CCO)C(=O)OC + [H] (hydrogen atom) | 99.2 |
| C-H | CCC[C](CCO)C(=O)OC + [H] (hydrogen atom) | 90.4 |
| C-H | CCCC([CH]CO)C(=O)OC + [H] (hydrogen atom) | 99.2 |
| C-H | CCCC(C[CH]O)C(=O)OC + [H] (hydrogen atom) | 92.5 |
| O-H | CCCC(CC[O])C(=O)OC + [H] (hydrogen atom) | 105.1 |
| C-H | [CH2]OC(=O)C(CCC)CCO + [H] (hydrogen atom) | 99.6 |

CCCC(CCOC)S(C)(=O)=O:

| bond | radicals formed | enthalpy of homolysis (kcal/mol) |
| --- | --- | --- |
| C-C | [CH3] (methyl radical) + [CH2]CC(CCOC)S(C)(=O)=O | 88.5 |
| C-C | [CH2]C (ethyl radical) + [CH2]C(CCOC)S(C)(=O)=O | 87.2 |
| C-C | [CH2]CC + COCC[CH]S(C)(=O)=O | 87.7 |
| C-C | CCC[CH]S(C)(=O)=O + [CH2]COC | 89.2 |
| C-C | [CH2]C(CCC)S(C)(=O)=O + [CH2]OC | 84.8 |
| C-O | [CH2]CC(CCC)S(C)(=O)=O + C[O] (methoxy radical) | 86.1 |
| C-O | CCCC(CC[O])S(C)(=O)=O + [CH3] (methyl radical) | 82.9 |
| C-S | CCC[CH]CCOC + C[S](=O)=O | 70.8 |
| C-S | CCCC(CCOC)[S](=O)=O + [CH3] (methyl radical) | 68.9 |
| C-H | [CH2]CCC(CCOC)S(C)(=O)=O + [H] (hydrogen atom) | 101.5 |
| C-H | C[CH]CC(CCOC)S(C)(=O)=O + [H] (hydrogen atom) | 98.5 |
| C-H | CC[CH]C(CCOC)S(C)(=O)=O + [H] (hydrogen atom) | 95.8 |
| C-H | CCC[C](CCOC)S(C)(=O)=O + [H] (hydrogen atom) | 94.5 |
| C-H | CCCC([CH]COC)S(C)(=O)=O + [H] (hydrogen atom) | 96.8 |
| C-H | CCCC(C[CH]OC)S(C)(=O)=O + [H] (hydrogen atom) | 94.6 |
| C-H | [CH2]OCCC(CCC)S(C)(=O)=O + [H] (hydrogen atom) | 96.3 |
| C-H | [CH2]S(=O)(=O)C(CCC)CCOC + [H] (hydrogen atom) | 103.3 |

CCCC(CCS(C)(=O)=O)OC:

| bond | radicals formed | enthalpy of homolysis (kcal/mol) |
| --- | --- | --- |
| C-C | [CH3] (methyl radical) + [CH2]CC(CCS(C)(=O)=O)OC | 89.3 |
| C-C | [CH2]C (ethyl radical) + [CH2]C(CCS(C)(=O)=O)OC | 88.3 |
| C-C | [CH2]CC + CO[CH]CCS(C)(=O)=O | 85.1 |
| C-C | CCC[CH]OC + [CH2]CS(C)(=O)=O | 85.2 |
| C-C | [CH2]C(CCC)OC + [CH2]S(C)(=O)=O | 93.3 |
| C-S | [CH2]CC(CCC)OC + C[S](=O)=O | 72.7 |
| C-S | CCCC(CC[S](=O)=O)OC + [CH3] (methyl radical) | 71.4 |
| C-O | CCC[CH]CCS(C)(=O)=O + C[O] (methoxy radical) | 86.8 |
| C-O | CCCC([O])CCS(C)(=O)=O + [CH3] (methyl radical) | 84.0 |
| C-H | [CH2]CCC(CCS(C)(=O)=O)OC + [H] (hydrogen atom) | 101.0 |
| C-H | C[CH]CC(CCS(C)(=O)=O)OC + [H] (hydrogen atom) | 98.3 |
| C-H | CC[CH]C(CCS(C)(=O)=O)OC + [H] (hydrogen atom) | 98.7 |
| C-H | CCC[C](CCS(C)(=O)=O)OC + [H] (hydrogen atom) | 94.8 |
| C-H | CCCC([CH]CS(C)(=O)=O)OC + [H] (hydrogen atom) | 98.3 |
| C-H | CCCC(C[CH]S(C)(=O)=O)OC + [H] (hydrogen atom) | 98.6 |
| C-H | [CH2]S(=O)(=O)CCC(CCC)OC + [H] (hydrogen atom) | 104.3 |
| C-H | [CH2]OC(CCC)CCS(C)(=O)=O + [H] (hydrogen atom) | 95.6 |

CCCC(N)CCSC:

| bond | radicals formed | enthalpy of homolysis (kcal/mol) |
| --- | --- | --- |
| C-C | [CH3] (methyl radical) + [CH2]CC(N)CCSC | 88.9 |
| C-C | [CH2]C (ethyl radical) + [CH2]C(N)CCSC | 88.3 |
| C-C | [CH2]CC + CSCC[CH]N | 82.1 |
| C-N | CCC[CH]CCSC + [NH2] (amino radical) | 85.9 |
| C-C | CCC[CH]N + [CH2]CSC | 81.7 |
| C-C | [CH2]C(N)CCC + [CH2]SC | 82.0 |
| C-S | [CH2]CC(N)CCC + C[S] | 73.1 |
| C-S | CCCC(N)CC[S] + [CH3] (methyl radical) | 72.8 |
| C-H | [CH2]CCC(N)CCSC + [H] (hydrogen atom) | 101.5 |
| C-H | C[CH]CC(N)CCSC + [H] (hydrogen atom) | 97.5 |
| C-H | CC[CH]C(N)CCSC + [H] (hydrogen atom) | 99.0 |
| C-H | CCC[C](N)CCSC + [H] (hydrogen atom) | 90.7 |
| N-H | CCCC([NH])CCSC + [H] (hydrogen atom) | 99.8 |
| C-H | CCCC(N)[CH]CSC + [H] (hydrogen atom) | 97.9 |
| C-H | CCCC(N)C[CH]SC + [H] (hydrogen atom) | 92.4 |
| C-H | [CH2]SCCC(N)CCC + [H] (hydrogen atom) | 93.0 |

CCCC(S)CCc1ccccc1:

| bond | radicals formed | enthalpy of homolysis (kcal/mol) |
| --- | --- | --- |
| C-C | [CH3] (methyl radical) + [CH2]CC(S)CCc1ccccc1 | 89.1 |
| C-C | [CH2]C (ethyl radical) + [CH2]C(S)CCc1ccccc1 | 87.0 |
| C-C | [CH2]CC + S[CH]CCc1ccccc1 | 82.9 |
| C-S | CCC[CH]CCc1ccccc1 + [SH] (sulfanyl radical) | 74.2 |
| C-C | CCC[CH]S + [CH2]Cc1ccccc1 | 83.9 |
| C-C | [CH2]C(S)CCC + [CH2]c1ccccc1 (benzyl radical) | 76.5 |
| C-C | [CH2]CC(S)CCC + [c]1ccccc1 (phenyl radical) | 103.5 |
| C-H | [CH2]CCC(S)CCc1ccccc1 + [H] (hydrogen atom) | 101.2 |
| C-H | C[CH]CC(S)CCc1ccccc1 + [H] (hydrogen atom) | 98.4 |
| C-H | CC[CH]C(S)CCc1ccccc1 + [H] (hydrogen atom) | 97.8 |
| C-H | CCC[C](S)CCc1ccccc1 + [H] (hydrogen atom) | 92.9 |
| S-H | CCCC([S])CCc1ccccc1 + [H] (hydrogen atom) | 87.0 |
| C-H | CCCC(S)[CH]Cc1ccccc1 + [H] (hydrogen atom) | 97.8 |
| C-H | CCCC(S)C[CH]c1ccccc1 + [H] (hydrogen atom) | 88.2 |
| C-H | CCCC(S)CCc1[c]cccc1 + [H] (hydrogen atom) | 112.3 |
| C-H | CCCC(S)CCc1c[c]ccc1 + [H] (hydrogen atom) | 112.4 |
| C-H | CCCC(S)CCc1cc[c]cc1 + [H] (hydrogen atom) | 112.1 |

CCCC(S)CN(C)C:

| bond | radicals formed | enthalpy of homolysis (kcal/mol) |
| --- | --- | --- |
| C-C | [CH3] (methyl radical) + [CH2]CC(S)CN(C)C | 88.3 |
| C-C | [CH2]C (ethyl radical) + [CH2]C(S)CN(C)C | 87.6 |
| C-C | [CH2]CC + CN(C)C[CH]S | 80.6 |
| C-S | CCC[CH]CN(C)C + [SH] (sulfanyl radical) | 73.8 |
| C-C | CCC[CH]S + [CH2]N(C)C | 75.1 |
| C-N | [CH2]C(S)CCC + C[N]C | 78.3 |
| C-N | CCCC(S)C[N]C + [CH3] (methyl radical) | 77.2 |
| C-H | [CH2]CCC(S)CN(C)C + [H] (hydrogen atom) | 101.3 |
| C-H | C[CH]CC(S)CN(C)C + [H] (hydrogen atom) | 97.7 |
| C-H | CC[CH]C(S)CN(C)C + [H] (hydrogen atom) | 98.1 |
| C-H | CCC[C](S)CN(C)C + [H] (hydrogen atom) | 90.0 |
| S-H | CCCC([S])CN(C)C + [H] (hydrogen atom) | 86.8 |
| C-H | CCCC(S)[CH]N(C)C + [H] (hydrogen atom) | 89.9 |
| C-H | [CH2]N(C)CC(S)CCC + [H] (hydrogen atom) | 92.6 |

CCCCC(C=O)CSC:

| bond | radicals formed | enthalpy of homolysis (kcal/mol) |
| --- | --- | --- |
| C-C | [CH3] (methyl radical) + [CH2]CCC(C=O)CSC | 89.5 |
| C-C | [CH2]C (ethyl radical) + [CH2]CC(C=O)CSC | 88.5 |
| C-C | [CH2]CC + [CH2]C(C=O)CSC | 89.1 |
| C-C | [CH2]CCC + CSC[CH]C=O | 78.8 |
| C-C | CCCC[CH]CSC + [CH]=O (formyl radical) | 80.1 |
| C-C | CCCC[CH]C=O + [CH2]SC | 71.0 |
| C-S | [CH2]C(C=O)CCCC + C[S] | 72.4 |
| C-S | CCCCC(C=O)C[S] + [CH3] (methyl radical) | 73.7 |
| C-H | [CH2]CCCC(C=O)CSC + [H] (hydrogen atom) | 101.2 |
| C-H | C[CH]CCC(C=O)CSC + [H] (hydrogen atom) | 98.3 |
| C-H | CC[CH]CC(C=O)CSC + [H] (hydrogen atom) | 98.4 |
| C-H | CCC[CH]C(C=O)CSC + [H] (hydrogen atom) | 97.5 |
| C-H | CCCC[C](C=O)CSC + [H] (hydrogen atom) | 85.3 |
| C-H | CCCCC([C]=O)CSC + [H] (hydrogen atom) | 89.0 |
| C-H | CCCCC([CH]SC)C=O + [H] (hydrogen atom) | 91.5 |
| C-H | [CH2]SCC(C=O)CCCC + [H] (hydrogen atom) | 93.7 |